## Proton affinity by substituent (calculated, isolated molecules, 298.15 K, ±0.018 eV)

{"substituent": "H", "molecule": "CC(N)(O)[SiH3]", "product": "CC([NH3+])(O)[SiH3]", "proton_affinity_ev": 9.335}
{"substituent": "4-chlorophenyl", "molecule": "NC(O)([SiH3])Cc1ccc(Cl)cc1", "product": "[NH3+]C(O)([SiH3])Cc1ccc(Cl)cc1", "proton_affinity_ev": 9.461}
{"substituent": "hydroxy", "molecule": "NC(O)([SiH3])CO", "product": "[NH3+]C(O)([SiH3])CO", "proton_affinity_ev": 9.492}
{"substituent": "4-methylphenyl", "molecule": "Cc1ccc(CC(N)(O)[SiH3])cc1", "product": "Cc1ccc(CC([NH3+])(O)[SiH3])cc1", "proton_affinity_ev": 9.509}
{"substituent": "4-aminophenyl", "molecule": "Nc1ccc(CC(N)(O)[SiH3])cc1", "product": "Nc1ccc(CC([NH3+])(O)[SiH3])cc1", "proton_affinity_ev": 9.734}